# Enthalpies of isomers of C10H14N2O, computed (isolated molecules, 298.15 K, machine-learned potential, ±2 kJ/mol)

isomer,enthalpy above the lowest of these (kJ/mol)
CC(=O)c1c(N)cccc1N(C)C,0
C#C[C@@H]1CCNCC[C@@H]1C#CNO,529